# Computed conformers (gas phase, atoms numbered as in the SMILES, hydrogens last, ±0.4 kJ/mol)

## OCC[C@@H](Sc1nncc(/C=N\c2nnns2)n1)B(O)OB(O)O

conformer  shape                                                                                                                                                           ΔE (kJ/mol)
1          H25-O1-C2-C3 163°; O1-C2-C3-C4 -53°; C2-C3-C4-S5 -58°; C3-C4-S5-C6 -72°; C4-S5-C6-N7 175°; hydrogen bond O20-H···O24 2.00 Å                                     0.0
2          H25-O1-C2-C3 -177°; O1-C2-C3-C4 177°; C2-C3-C4-S5 -67°; C3-C4-S5-C6 -83°; C4-S5-C6-N7 177°; hydrogen bond O20-H···N16 2.12 Å; hydrogen bond O23-H···O20 1.97 Å  2.2
3          H25-O1-C2-C3 -98°; O1-C2-C3-C4 67°; C2-C3-C4-S5 -72°; C3-C4-S5-C6 -163°; C4-S5-C6-N7 174°; hydrogen bond O1-H···O24 1.88 Å; hydrogen bond O23-H···N15 1.98 Å    3.9
4          H25-O1-C2-C3 -66°; O1-C2-C3-C4 -81°; C2-C3-C4-S5 57°; C3-C4-S5-C6 -163°; C4-S5-C6-N7 36°; hydrogen bond O20-H···O24 2.00 Å; hydrogen bond O24-H···N16 2.17 Å    49.1

## CP(C)C/C=C/OC(F)(F)F

conformer  shape                                                                   ΔE (kJ/mol)
1          C1-P2-C4-C5 -76°; P2-C4-C5-C6 113°; C5-C6-O7-C8 171°; C6-O7-C8-F9 61°   0.0
2          C1-P2-C4-C5 -55°; P2-C4-C5-C6 107°; C5-C6-O7-C8 173°; C6-O7-C8-F9 -60°  1.3
3          C1-P2-C4-C5 170°; P2-C4-C5-C6 112°; C5-C6-O7-C8 176°; C6-O7-C8-F9 179°  3.6
4          C1-P2-C4-C5 75°; P2-C4-C5-C6 -115°; C5-C6-O7-C8 -1°; C6-O7-C8-F9 -60°   5.1
5          C1-P2-C4-C5 -54°; P2-C4-C5-C6 108°; C5-C6-O7-C8 6°; C6-O7-C8-F9 178°    5.3

## CP(C)C/C=C\OC(F)(F)F

conformer  shape                                                                     ΔE (kJ/mol)
1          C1-P2-C4-C5 -74°; P2-C4-C5-C6 106°; C5-C6-O7-C8 -167°; C6-O7-C8-F9 -60°   0.0
2          C1-P2-C4-C5 -174°; P2-C4-C5-C6 106°; C5-C6-O7-C8 162°; C6-O7-C8-F9 -180°  0.4
3          C1-P2-C4-C5 48°; P2-C4-C5-C6 98°; C5-C6-O7-C8 -167°; C6-O7-C8-F9 60°      0.4
4          C1-P2-C4-C5 168°; P2-C4-C5-C6 98°; C5-C6-O7-C8 -175°; C6-O7-C8-F9 -61°    4.8